Computed reaction thermochemistry (gas phase, 298.15 K, ±0.6 kcal/mol)

reaction	reaction enthalpy (kcal/mol)	Gibbs energy of reaction (kcal/mol)
N#CCC(=O)OCO + O (water) → N#CCC(=O)O + OCO	3.6	2.2
N#CCC(=O)OCO + ClCl (chlorine) → N#CCC(=O)OC(O)Cl + Cl (hydrogen chloride)	-29.0	-28.2
N#CCC(=O)OCS + ClCl (chlorine) → N#CCC(=O)OC(S)Cl + Cl (hydrogen chloride)	-24.5	-24.1
N#CCC(=O)OCS + C (methane) → CC#N (acetonitrile) + CC(=O)OCS	-3.8	-5.5